Calculated bond lengths and angles (isolated molecules, atoms numbered as in the SMILES, hydrogens last):

C[C@@H](c1cccc2ccnnc12)[C@H]1Cc2ccccc2CS1

bond: length (Å)
C1-C2: 1.527
C2-C3: 1.509
C3:C4: 1.374
C4:C5: 1.416
C5:C6: 1.367
C6:C7: 1.415
C7:C8: 1.402
C8:C9: 1.370
C9:N10: 1.357
N10:N11: 1.303
N11:C12: 1.363
C2-C13: 1.545
C13-C14: 1.539
C14-C15: 1.502
C15:C16: 1.392
C16:C17: 1.391
C17:C18: 1.390
C18:C19: 1.391
C19:C20: 1.391
C20-C21: 1.494
C21-S22: 1.818
C12:C3: 1.432
S22-C13: 1.833
C12:C7: 1.417
C20:C15: 1.398
C1-H23: 1.089
C1-H24: 1.090
C1-H25: 1.091
C2-H26: 1.090
C4-H27: 1.080
C5-H28: 1.081
C6-H29: 1.082
C8-H30: 1.082
C9-H31: 1.080
C13-H32: 1.091
C14-H33: 1.094
C14-H34: 1.091
C16-H35: 1.083
C17-H36: 1.081
C18-H37: 1.081
C19-H38: 1.083
C21-H39: 1.091
C21-H40: 1.089

angle: value (degrees)
C1-C2-C3: 112.0
C1-C2-C13: 110.8
C3-C2-C13: 114.4
C2-C3-C4: 122.3
C2-C3-C12: 120.1
C4-C3-C12: 117.6
C3-C4-C5: 122.0
C4-C5-C6: 121.0
C5-C6-C7: 119.1
C6-C7-C8: 123.8
C6-C7-C12: 120.0
C8-C7-C12: 116.2
C7-C8-C9: 118.0
C8-C9-N10: 123.4

N#CCc1nccc(Br)n1

bond: length (Å)
N1#C2: 1.155
C2-C3: 1.464
C3-C4: 1.509
C4:N5: 1.328
N5:C6: 1.337
C6:C7: 1.384
C7:C8: 1.389
C8-Br9: 1.882
C8:N10: 1.319
N10:C4: 1.338
C3-H11: 1.087
C3-H12: 1.088
C6-H13: 1.082
C7-H14: 1.078

angle: value (degrees)
N1-C2-C3: 179.5
C2-C3-C4: 110.8
C3-C4-N5: 117.0
C3-C4-N10: 116.2
N5-C4-N10: 126.8
C4-N5-C6: 115.9
N5-C6-C7: 122.7
C6-C7-C8: 115.5
C7-C8-Br9: 119.6
C7-C8-N10: 123.4
Br9-C8-N10: 117.1
C8-N10-C4: 115.8

O=C(Oc1nnno1)[C@@H]1Cc2cccc(/C=N/c3cnsc3)c2C1

bond: length (Å)
O1=C2: 1.189
C2-O3: 1.404
O3-C4: 1.334
C4:N5: 1.291
N5:N6: 1.375
N6:N7: 1.251
N7:O8: 1.425
C2-C9: 1.492
C9-C10: 1.532
C10-C11: 1.505
C11:C12: 1.389
C12:C13: 1.392
C13:C14: 1.389
C14:C15: 1.400
C15-C16: 1.461
C16=N17: 1.280
N17-C18: 1.400
C18:C19: 1.426
C19:N20: 1.316
N20:S21: 1.646
S21:C22: 1.693
C15:C23: 1.400
C23-C24: 1.505
O8:C4: 1.319
C24-C9: 1.551
C23:C11: 1.392
C22:C18: 1.375
C9-H25: 1.091
C10-H26: 1.092
C10-H27: 1.088
C12-H28: 1.082
C13-H29: 1.080
C14-H30: 1.083
C16-H31: 1.094
C19-H32: 1.081
C22-H33: 1.077
C24-H34: 1.093
C24-H35: 1.085

angle: value (degrees)
O1-C2-O3: 121.3
O1-C2-C9: 129.5
O3-C2-C9: 109.2
C2-O3-C4: 115.1
O3-C4-N5: 126.5
O3-C4-O8: 118.8
N5-C4-O8: 114.6
C4-N5-N6: 103.0
N5-N6-N7: 112.5
N6-N7-O8: 107.1
N7-O8-C4: 102.8
C2-C9-C10: 113.6
C2-C9-C24: 111.7
C10-C9-C24: 106.0

O=C(Oc1nnno1)[C@@H]1Cc2cccc(/C=N\c3cnsc3)c2C1

bond: length (Å)
O1=C2: 1.187
C2-O3: 1.402
O3-C4: 1.330
C4:N5: 1.299
N5:N6: 1.367
N6:N7: 1.246
N7:O8: 1.447
C2-C9: 1.506
C9-C10: 1.537
C10-C11: 1.506
C11:C12: 1.388
C12:C13: 1.392
C13:C14: 1.392
C14:C15: 1.396
C15-C16: 1.486
C16=N17: 1.278
N17-C18: 1.406
C18:C19: 1.421
C19:N20: 1.319
N20:S21: 1.645
S21:C22: 1.694
C15:C23: 1.394
C23-C24: 1.506
O8:C4: 1.312
C24-C9: 1.550
C23:C11: 1.392
C22:C18: 1.377
C9-H25: 1.089
C10-H26: 1.088
C10-H27: 1.092
C12-H28: 1.081
C13-H29: 1.081
C14-H30: 1.082
C16-H31: 1.088
C19-H32: 1.081
C22-H33: 1.078
C24-H34: 1.088
C24-H35: 1.092

angle: value (degrees)
O1-C2-O3: 123.8
O1-C2-C9: 128.7
O3-C2-C9: 107.5
C2-O3-C4: 122.9
O3-C4-N5: 121.4
O3-C4-O8: 123.5
N5-C4-O8: 115.1
C4-N5-N6: 102.9
N5-N6-N7: 113.2
N6-N7-O8: 106.7
N7-O8-C4: 102.2
C2-C9-C10: 110.8
C2-C9-C24: 109.7
C10-C9-C24: 105.5

C[Si](C)(CNN)n1nnc(C(=O)c2nnc[nH]2)n1

bond: length (Å)
C1-Si2: 1.848
Si2-C3: 1.849
Si2-C4: 1.873
C4-N5: 1.460
N5-N6: 1.432
Si2-N7: 1.831
N7:N8: 1.337
N8:N9: 1.303
N9:C10: 1.354
C10-C11: 1.476
C11=O12: 1.215
C11-C13: 1.475
C13:N14: 1.313
N14:N15: 1.374
N15:C16: 1.313
C16:N17: 1.351
C10:N18: 1.325
N18:N7: 1.327
N17:C13: 1.360
C1-H19: 1.088
C1-H20: 1.090
C1-H21: 1.089
C3-H22: 1.090
C3-H23: 1.090
C3-H24: 1.089
C4-H25: 1.091
C4-H26: 1.100
N5-H27: 1.013
N6-H28: 1.017
N6-H29: 1.011
C16-H30: 1.075
N17-H31: 1.006

angle: value (degrees)
C1-Si2-C3: 114.8
C1-Si2-C4: 117.6
C1-Si2-N7: 102.6
C3-Si2-C4: 113.2
C3-Si2-N7: 104.9
C4-Si2-N7: 101.2
Si2-C4-N5: 107.7
C4-N5-N6: 108.0
Si2-N7-N8: 124.5
Si2-N7-N18: 123.1
N8-N7-N18: 112.3
N7-N8-N9: 107.3
N8-N9-C10: 105.5
N9-C10-C11: 123.1

C=C[C@@H](CC#N)C[C@@H](C=C)C(N)=O

bond: length (Å)
C1=C2: 1.332
C2-C3: 1.501
C3-C4: 1.533
C4-C5: 1.464
C5#N6: 1.157
C3-C7: 1.535
C7-C8: 1.528
C8-C9: 1.504
C9=C10: 1.332
C8-C11: 1.525
C11-N12: 1.364
C11=O13: 1.216
C1-H14: 1.080
C1-H15: 1.081
C2-H16: 1.085
C3-H17: 1.092
C4-H18: 1.090
C4-H19: 1.090
C7-H20: 1.092
C7-H21: 1.091
C8-H22: 1.093
C9-H23: 1.085
C10-H24: 1.082
C10-H25: 1.080
N12-H26: 1.004
N12-H27: 1.005

angle: value (degrees)
C1-C2-C3: 127.1
C2-C3-C4: 113.6
C2-C3-C7: 108.8
C4-C3-C7: 112.7
C3-C4-C5: 113.3
C4-C5-N6: 177.8
C3-C7-C8: 115.3
C7-C8-C9: 110.5
C7-C8-C11: 111.6
C9-C8-C11: 108.2
C8-C9-C10: 123.9
C8-C11-N12: 114.5
C8-C11-O13: 123.0
N12-C11-O13: 122.5